Electron affinities of radicals (calculated, gas phase, 298.15 K, from a machine-learned potential, ±0.02 eV)

radical: anion | electron affinity (eV)
COC(=O)[CH]C(O)CS: COC(=O)[CH-]C(O)CS | 2.143
COC(=O)CC(O)C[S]: COC(=O)CC(O)C[S-] | 2.521
COC(=O)CC([O])CS: COC(=O)CC([O-])CS | 2.540